**Bonds broken and formed (computed, isolated molecules, 298.15 K, bond dissociation enthalpies in kJ/mol, machine-learned potential, ±3 kJ/mol)**

CN(C(=O)C1CCCCN1)c1ncncn1 + O → OC1CCCCN1 + CN(C=O)c1ncncn1; broken C-C in CN(C(=O)C1CCCCN1)c1ncncn1 320.2, O-H in O 496.4; formed C-O in OC1CCCCN1 391.8, C-H in CN(C=O)c1ncncn1 403.9; ΔH 816.6 - 795.7 = 20.9 kJ/mol